Calculated positions (Å) and forces (kcal/mol/Å, ±0.2), distorted molecules. Atoms in the order of the SMILES, hydrogens last

## Nc1ccc(CCCCl)cc1

Energy above the relaxed shape: 6.4 kcal/mol

atom  x (Å)   y (Å)   z (Å)   Fx (kcal/mol/Å)  Fy (kcal/mol/Å)  Fz (kcal/mol/Å)
N1    -3.487  -0.656  -1.503  -0.7             -0.3             -0.3
C2    -2.238  -0.670  -0.876  0.3              0.1              0.4
C3    -1.116  -1.177  -1.536  -0.5             0.1              -0.2
C4    0.133   -1.130  -0.935  0.2              0.3              0.8
C5    0.310   -0.582  0.336   0.2              -0.5             -0.3
C6    1.679   -0.487  0.953   3.7              -9.2             -0.7
C7    2.504   0.663   0.369   -4.3             -24.8            5.4
C8    1.807   1.946   0.590   66.8             82.2             -34.4
Cl9   1.726   2.469   2.276   -4.9             -4.3             10.4
C10   -0.815  -0.079  0.986   0.5              0.1              0.6
C11   -2.071  -0.119  0.395   -0.3             -0.5             -0.9
H12   -4.267  -0.647  -0.866  0.4              0.1              -0.1
H13   -3.603  -1.372  -2.202  0.1              0.2              0.3
H14   -1.227  -1.607  -2.524  0.0              0.0              0.2
H15   0.987   -1.535  -1.464  0.3              -0.2             -0.2
H16   2.224   -1.418  0.794   -1.0             -1.4             0.7
H17   1.588   -0.349  2.031   0.1              0.1              -0.2
H18   3.500   0.672   0.815   -1.4             2.2              0.4
H19   2.628   0.507   -0.706  -1.4             2.3              0.5
H20   2.460   2.805   0.080   -31.3            -39.7            22.6
H21   0.857   2.048   0.142   -26.5            -6.7             -4.8
H22   -0.707  0.357   1.972   -0.1             -0.2             -0.4
H23   -2.929  0.283   0.918   -0.2             0.2              0.2

## C=C[C@H](S/C=C/SC)S(C)(=O)=O

Energy above the relaxed shape: 38.0 kcal/mol

atom  x (Å)   y (Å)   z (Å)   Fx (kcal/mol/Å)  Fy (kcal/mol/Å)  Fz (kcal/mol/Å)
C1    1.385   1.258   -2.721  76.3             -75.2            -119.7
C2    0.603   1.786   -1.882  -70.1            84.1             98.4
C3    -0.123  1.152   -0.669  7.3              -8.4             -10.9
S4    0.126   -0.709  -0.726  -9.1             24.9             15.5
C5    -0.204  -1.083  0.964   31.5             -15.2            56.5
C6    0.766   -1.813  1.707   -99.2            37.6             -21.7
S7    0.350   -2.511  3.285   8.4              10.4             -17.6
C8    2.021   -2.593  3.944   13.6             26.0             -22.1
S9    -1.915  1.659   -0.650  83.8             -209.4           -49.1
C10   -2.463  0.938   -2.221  4.3              -41.3            29.0
O11   -1.837  2.990   -0.823  -20.8            180.6            1.1
O12   -2.443  0.891   0.418   -32.7            14.0             21.5
H13   1.528   0.125   -2.777  1.7              39.7             4.2
H14   1.845   1.852   -3.611  -19.4            -24.8            44.5
H15   0.476   2.900   -1.933  -2.2             -25.4            4.2
H16   0.220   1.559   0.327   -0.1             -10.1            -24.4
H17   -1.134  -0.634  1.442   29.9             -20.9            -17.0
H18   1.619   -2.128  1.188   30.9             -11.5            -9.2
H19   2.646   -3.187  3.289   1.6              -3.0             -5.2
H20   1.993   -3.095  4.874   -2.2             -5.4             24.9
H21   2.476   -1.576  4.011   -10.6            -18.8            5.3
H22   -3.480  1.264   -2.216  -18.7            -0.2             -13.4
H23   -1.888  1.290   -3.063  2.1              11.3             0.3
H24   -2.377  -0.205  -2.187  -6.3             40.8             5.0

## CS(=O)(=O)/N=C\C=C\C#N

Energy above the relaxed shape: 13.5 kcal/mol

atom  x (Å)   y (Å)   z (Å)   Fx (kcal/mol/Å)  Fy (kcal/mol/Å)  Fz (kcal/mol/Å)
C1    -1.977  -2.411  -0.640  0.0              0.0              0.3
S2    -0.740  -1.175  -0.760  0.2              0.9              -1.3
O3    -1.163  -0.182  -1.698  0.3              -0.8             0.9
O4    0.536   -1.802  -0.912  -0.3             0.1              0.2
N5    -0.845  -0.538  0.790   -0.6             -0.9             -0.4
C6    -0.081  0.438   1.106   0.8              1.0              -0.2
C7    0.917   1.118   0.286   -2.1             -2.7             -0.4
C8    1.613   2.130   0.828   4.5              4.6              -0.9
C9    2.608   2.854   0.105   140.3            104.2            -97.2
N10   3.502   3.519   -0.513  -143.2           -106.4           99.1
H11   -2.924  -1.933  -0.416  -0.3             0.1              0.0
H12   -1.693  -3.114  0.137   0.0              -0.1             0.1
H13   -2.008  -2.899  -1.610  0.0              -0.2             -0.3
H14   -0.190  0.811   2.122   0.1              0.1              0.2
H15   1.084   0.806   -0.734  0.1              -0.1             -0.4
H16   1.442   2.440   1.851   0.0              0.2              0.3

## FC(F)(F)c1ccc(/C=C(\Br)C2CC2)cc1

Energy above the relaxed shape: 12.9 kcal/mol

atom  x (Å)   y (Å)   z (Å)   Fx (kcal/mol/Å)  Fy (kcal/mol/Å)  Fz (kcal/mol/Å)
F1    -3.382  1.941   3.640   0.8              0.9              0.8
C2    -2.052  1.960   3.770   -1.4             -0.2             0.7
F3    -1.693  3.225   4.020   0.2              0.1              -0.1
F4    -1.759  1.252   4.872   0.1              0.1              -0.2
C5    -1.356  1.411   2.562   -5.6             -1.0             1.5
C6    -2.019  0.549   1.698   -83.6            -21.2            13.4
C7    -1.352  0.013   0.604   -4.3             -1.6             0.4
C8    -0.012  0.330   0.364   0.0              1.3              1.4
C9    0.763   -0.220  -0.755  0.4              -0.6             -0.2
C10   0.409   -0.467  -2.020  -0.6             0.3              -0.1
Br11  -1.315  -0.048  -2.703  0.2              0.1              -0.1
C12   1.297   -1.037  -3.053  0.2              -0.2             -0.4
C13   1.204   -2.506  -3.374  0.7              0.7              -0.5
C14   2.419   -1.962  -2.677  0.3              0.2              -0.9
C15   0.647   1.179   1.262   -0.7             -0.3             0.1
C16   -0.018  1.725   2.347   0.3              -0.7             -1.2
H17   -3.260  0.247   1.913   93.8             22.8             -16.1
H18   -1.871  -0.664  -0.054  0.1              -0.1             -0.3
H19   1.807   -0.421  -0.535  -0.3             0.1              0.1
H20   1.464   -0.387  -3.902  0.0              -0.1             0.2
H21   0.515   -3.089  -2.784  -0.5             -0.5             0.6
H22   1.289   -2.797  -4.409  -0.1             -0.1             0.0
H23   3.338   -1.879  -3.238  -0.4             -0.1             0.2
H24   2.542   -2.213  -1.636  0.1              -0.1             0.6
H25   1.688   1.417   1.097   0.6              0.2              -0.2
H26   0.496   2.392   3.025   -0.1             0.0              0.1